Conformers (computed, isolated molecules, atoms numbered as in the SMILES, hydrogens last, ±0.004 eV)

N#Cc1cccc(B(O)O)c1

{"conformer": "1", "shape": "C6-C7-B8-O9 -1°; C7-B8-O9-H15 180°; C7-B8-O10-H16 0°", "delta_e_ev": 0.000}
{"conformer": "2", "shape": "C6-C7-B8-O9 -1°; C7-B8-O9-H15 0°; C7-B8-O10-H16 180°", "delta_e_ev": 0.009}
{"conformer": "3", "shape": "C6-C7-B8-O9 -2°; C7-B8-O9-H15 180°; C7-B8-O10-H16 180°", "delta_e_ev": 0.060}

N#Cc1cccc(C(N)=O)c1

{"conformer": "1", "shape": "C6-C7-C8-N9 -160°; C7-C8-N9-H15 173°", "delta_e_ev": 0.000}
{"conformer": "2", "shape": "C6-C7-C8-N9 21°; C7-C8-N9-H15 22°", "delta_e_ev": 0.017}

NC(=O)c1cccc(C(=O)O)c1

{"conformer": "1", "shape": "H13-N1-C2-O3 8°; N1-C2-C4-C5 164°; C7-C8-C9-O10 -179°; C8-C9-O11-H18 -180°", "delta_e_ev": 0.000}
{"conformer": "2", "shape": "H13-N1-C2-O3 161°; N1-C2-C4-C5 161°; C7-C8-C9-O10 2°; C8-C9-O11-H18 -180°", "delta_e_ev": 0.012}
{"conformer": "3", "shape": "H13-N1-C2-O3 -159°; N1-C2-C4-C5 22°; C7-C8-C9-O10 0°; C8-C9-O11-H18 180°", "delta_e_ev": 0.033}
{"conformer": "4", "shape": "H13-N1-C2-O3 -159°; N1-C2-C4-C5 23°; C7-C8-C9-O10 -178°; C8-C9-O11-H18 180°", "delta_e_ev": 0.053}
{"conformer": "5", "shape": "H13-N1-C2-O3 160°; N1-C2-C4-C5 -18°; C7-C8-C9-O10 16°; C8-C9-O11-H18 5°", "delta_e_ev": 0.258}

NC(=O)c1cccc(C2CC2)c1

{"conformer": "1", "shape": "H13-N1-C2-O3 160°; N1-C2-C4-C5 -21°; C7-C8-C9-C10 -145°", "delta_e_ev": 0.000}
{"conformer": "2", "shape": "H13-N1-C2-O3 -158°; N1-C2-C4-C5 -160°; C7-C8-C9-C10 147°", "delta_e_ev": 0.021}
{"conformer": "3", "shape": "H13-N1-C2-O3 -160°; N1-C2-C4-C5 -161°; C7-C8-C9-C10 127°", "delta_e_ev": 0.057}
{"conformer": "4", "shape": "H13-N1-C2-O3 159°; N1-C2-C4-C5 -20°; C7-C8-C9-C10 55°", "delta_e_ev": 0.058}

NC(=O)c1cccc(Cc2ccccc2)c1

{"conformer": "1", "shape": "H17-N1-C2-O3 160°; N1-C2-C4-C5 160°; C7-C8-C9-C10 -128°; C8-C9-C10-C11 63°", "delta_e_ev": 0.000}
{"conformer": "2", "shape": "H17-N1-C2-O3 -159°; N1-C2-C4-C5 20°; C7-C8-C9-C10 44°; C8-C9-C10-C11 67°", "delta_e_ev": 0.013}
{"conformer": "3", "shape": "H17-N1-C2-O3 9°; N1-C2-C4-C5 -21°; C7-C8-C9-C10 -69°; C8-C9-C10-C11 -68°", "delta_e_ev": 0.014}
{"conformer": "4", "shape": "H17-N1-C2-O3 159°; N1-C2-C4-C5 -19°; C7-C8-C9-C10 69°; C8-C9-C10-C11 -110°", "delta_e_ev": 0.016}
{"conformer": "5", "shape": "H17-N1-C2-O3 10°; N1-C2-C4-C5 -21°; C7-C8-C9-C10 101°; C8-C9-C10-C11 98°", "delta_e_ev": 0.025}

NC(=O)c1cccc(O)c1

{"conformer": "1", "shape": "H11-N1-C2-O3 161°; N1-C2-C4-C5 -19°; C7-C8-O9-H16 -179°", "delta_e_ev": 0.000}
{"conformer": "2", "shape": "H11-N1-C2-O3 9°; N1-C2-C4-C5 162°; C7-C8-O9-H16 1°", "delta_e_ev": 0.031}
{"conformer": "3", "shape": "H11-N1-C2-O3 -159°; N1-C2-C4-C5 22°; C7-C8-O9-H16 0°", "delta_e_ev": 0.038}
{"conformer": "4", "shape": "H11-N1-C2-O3 156°; N1-C2-C4-C5 157°; C7-C8-O9-H16 178°", "delta_e_ev": 0.047}